## Conformers, calculated (isolated molecules, atoms numbered as in the SMILES, hydrogens last, from a machine-learned potential, ±0.4 kJ/mol)

### Cc1ccc(C[C@H](CCl)N=O)cc1

conformer: shape | relative energy (kJ/mol)
1: C4-C5-C6-C7 -78°; C5-C6-C7-C8 -60°; C6-C7-C8-Cl9 -59°; C6-C7-N10-O11 -2° | 0.0
2: C4-C5-C6-C7 -72°; C5-C6-C7-C8 -64°; C6-C7-C8-Cl9 176°; C6-C7-N10-O11 -100° | 2.4
3: C4-C5-C6-C7 -96°; C5-C6-C7-C8 -173°; C6-C7-C8-Cl9 177°; C6-C7-N10-O11 -111° | 5.0
4: C4-C5-C6-C7 -93°; C5-C6-C7-C8 -173°; C6-C7-C8-Cl9 67°; C6-C7-N10-O11 -113° | 5.7
5: C4-C5-C6-C7 -97°; C5-C6-C7-C8 50°; C6-C7-C8-Cl9 66°; C6-C7-N10-O11 -113° | 6.5

### N#C[C@H](CBr)N=O

1: C2-C3-C4-Br5 177°; C2-C3-N6-O7 -116° | 0.0
2: C2-C3-C4-Br5 169°; C2-C3-N6-O7 113° | 1.6
3: C2-C3-C4-Br5 67°; C2-C3-N6-O7 127° | 2.9
4: C2-C3-C4-Br5 -57°; C2-C3-N6-O7 149° | 3.6

10
N#C[C@H](CBr)N=O conformer 1, 0.0 kJ/mol
N -1.975 -0.097 -1.924
C -1.234 -0.207 -1.044
C -0.280 -0.326 0.056
C 0.398 1.010 0.301
Br 1.594 0.882 1.815
N 0.794 -1.315 -0.397
O 0.811 -2.306 0.271
H -0.766 -0.719 0.949
H -0.332 1.777 0.531
H 0.992 1.300 -0.559

10
N#C[C@H](CBr)N=O conformer 2, 1.6 kJ/mol
N 2.286 1.215 -1.004
C 1.397 0.833 -0.371
C 0.251 0.336 0.387
C -0.237 -0.986 -0.165
Br -1.504 -1.796 1.051
N -0.794 1.474 0.341
O -1.764 1.190 -0.292
H 0.524 0.264 1.439
H -0.745 -0.849 -1.113
H 0.587 -1.681 -0.273

10
N#C[C@H](CBr)N=O conformer 3, 2.9 kJ/mol
N -1.013 1.135 -2.262
C -0.519 0.473 -1.454
C 0.144 -0.324 -0.425
C -0.320 -0.004 0.979
Br -2.167 -0.529 1.199
N 1.652 -0.107 -0.635
O 2.217 0.240 0.362
H 0.001 -1.381 -0.659
H -0.256 1.058 1.191
H 0.261 -0.560 1.705

10
N#C[C@H](CBr)N=O conformer 4, 3.6 kJ/mol
N 0.692 -0.834 -2.546
C 0.186 -0.490 -1.566
C -0.460 -0.049 -0.334
C 0.424 0.782 0.568
Br 2.045 -0.156 1.049
N -1.073 -1.290 0.341
O -1.094 -1.196 1.532
H -1.347 0.533 -0.606
H -0.096 1.005 1.493
H 0.723 1.696 0.069

### N#C[C@H](CC(N)=O)N=O

1: C2-C3-C4-C5 166°; C3-C4-C5-N6 157°; C4-C5-N6-H13 -177°; C2-C3-N8-O9 132° | 0.0
2: C2-C3-C4-C5 176°; C3-C4-C5-N6 167°; C4-C5-N6-H13 -7°; C2-C3-N8-O9 -90° | 5.6
3: C2-C3-C4-C5 79°; C3-C4-C5-N6 -147°; C4-C5-N6-H13 9°; C2-C3-N8-O9 137° | 5.6
4: C2-C3-C4-C5 69°; C3-C4-C5-N6 -147°; C4-C5-N6-H13 12°; C2-C3-N8-O9 -154° | 8.6
5: C2-C3-C4-C5 -65°; C3-C4-C5-N6 76°; C4-C5-N6-H13 -14°; C2-C3-N8-O9 9° | 12.0

14
N#C[C@H](CC(N)=O)N=O conformer 1, 0.0 kJ/mol
N 3.437 -0.003 1.204
C 2.327 0.259 1.016
C 0.928 0.566 0.735
C 0.229 -0.525 -0.050
C -1.274 -0.309 -0.010
N -1.967 -0.888 -1.019
O -1.806 0.291 0.903
N 0.909 1.931 0.043
O 0.238 1.936 -0.948
H 0.396 0.753 1.671
H 0.443 -1.487 0.417
H 0.602 -0.558 -1.073
H -2.958 -0.731 -1.055
H -1.503 -1.237 -1.835

14
N#C[C@H](CC(N)=O)N=O conformer 2, 5.6 kJ/mol
N 2.232 2.711 0.557
C 1.711 1.756 0.164
C 1.055 0.537 -0.294
C -0.367 0.441 0.226
C -1.037 -0.796 -0.346
N -2.208 -1.139 0.242
O -0.560 -1.405 -1.282
N 1.846 -0.640 0.300
O 2.728 -1.005 -0.417
H 1.107 0.452 -1.377
H -0.358 0.406 1.316
H -0.934 1.323 -0.072
H -2.539 -0.677 1.066
H -2.677 -1.965 -0.081

14
N#C[C@H](CC(N)=O)N=O conformer 3, 5.6 kJ/mol
N 2.605 -1.578 0.067
C 1.501 -1.404 -0.227
C 0.093 -1.168 -0.534
C -0.503 -0.048 0.295
C -0.102 1.293 -0.293
N 0.069 2.292 0.604
O 0.009 1.453 -1.492
N -0.613 -2.518 -0.408
O -1.669 -2.450 0.153
H 0.006 -0.922 -1.596
H -1.590 -0.121 0.240
H -0.217 -0.143 1.341
H 0.069 2.121 1.590
H 0.341 3.195 0.261

14
N#C[C@H](CC(N)=O)N=O conformer 4, 8.6 kJ/mol
N -2.668 -0.149 1.314
C -1.827 -0.534 0.620
C -0.766 -0.987 -0.276
C 0.232 0.128 -0.571
C 1.041 0.441 0.678
N 1.410 1.737 0.817
O 1.365 -0.432 1.457
N -1.398 -1.384 -1.601
O -0.727 -2.196 -2.176
H -0.246 -1.847 0.144
H -0.281 1.006 -0.962
H 0.927 -0.234 -1.331
H 1.019 2.458 0.244
H 1.919 1.993 1.644